Isomers of C4H7NO4 (computed, isolated molecules, 298.15 K, ±1.7 kJ/mol)

| isomer | enthalpy above the lowest of these (kJ/mol) |
| --- | --- |
| CC(=O)O[C@H](N)C(=O)O | 0.0 |
| O=CN[C@H](CO)C(=O)O | 12.1 |
| O=C(O)[C@H](O)N[C@@H]1CO1 | 171.1 |